**Electron affinities of radicals (calculated, isolated molecules, 298.15 K, ±2 kJ/mol)**

radical,anion,electron affinity (kJ/mol)
O=C([CH]C1CC1)c1cccc(CO)c1,O=C([CH-]C1CC1)c1cccc(CO)c1,192
[O]Cc1cccc(C(=O)CC2CC2)c1,O=C(CC1CC1)c1cccc(C[O-])c1,238
C=C[CH]C(=O)c1cccc(C(C)=O)c1,C=C[CH-]C(=O)c1cccc(C(C)=O)c1,221
[CH2]C(=O)c1cccc(C(=O)CC=C)c1,C=CCC(=O)c1cccc(C([CH2-])=O)c1,229